## Reaction thermochemistry, calculated (gas phase, 298.15 K, ±1.1 kcal/mol)

reaction: reaction enthalpy (kcal/mol), Gibbs energy of reaction (kcal/mol)
O=C(OCCO)c1cc(F)cc(NCC(F)(F)F)c1 + ClCl -> O=C(OCCO)c1cc(F)cc(NCC(F)(F)F)c1Cl + Cl: -24.2, -23.9
O=C(OCCO)c1cc(F)cc(NCC(F)(F)F)c1 + ClCl -> O=C(OC(Cl)CO)c1cc(F)cc(NCC(F)(F)F)c1 + Cl: -29.7, -29.2
O=C(OCCO)c1cc(F)cc(NCC(F)(F)F)c1 + ClCl -> O=C(OCCO)c1cc(NCC(F)(F)F)cc(F)c1Cl + Cl: -21.5, -21.2
O=C(OCCO)c1cc(F)cc(NCC(F)(F)F)c1 + O -> O=C(O)c1cc(F)cc(NCC(F)(F)F)c1 + OCCO: 3.9, 1.7
O=C(OCCOc1ccncn1)c1ccc2ccncc2c1 + ClCl -> O=C(OCC(Cl)Oc1ccncn1)c1ccc2ccncc2c1 + Cl: -29.4, -28.3
O=C(OCCOc1ccncn1)c1ccc2ccncc2c1 + O[N+](=O)[O-] -> O=C(OCCOc1ccncn1)c1ccc2ccnc([N+](=O)[O-])c2c1 + O: -26.1, -24.1
O=C(OCCOc1ccncn1)c1ccc2ccncc2c1 + ClCl -> O=C(OC(Cl)COc1ccncn1)c1ccc2ccncc2c1 + Cl: -28.8, -28.0
O=C(OCCOc1ccncn1)c1ccc2ccncc2c1 + C -> CCOC(=O)c1ccc2ccncc2c1 + COc1ccncn1: 4.4, 0.5
O=C(OCCl)c1cc(C(n2ccnc2[N+](=O)[O-])[N+](=O)[O-])ccn1 + ClCl -> O=C(OC(Cl)Cl)c1cc(C(n2ccnc2[N+](=O)[O-])[N+](=O)[O-])ccn1 + Cl: -24.7, -23.9
O=C(OCCl)c1cc(C(n2ccnc2[N+](=O)[O-])[N+](=O)[O-])ccn1 + ClCl -> O=C(OCCl)c1nccc(C(n2ccnc2[N+](=O)[O-])[N+](=O)[O-])c1Cl + Cl: -22.0, -21.5
O=C(OCCl)c1cc(C(n2ccnc2[N+](=O)[O-])[N+](=O)[O-])ccn1 + 3 [H][H] -> NC(c1ccnc(C(=O)OCCl)c1)n1ccnc1[N+](=O)[O-] + 2 O: -114.2, -110.5
O=C(OCCl)c1cc(C(n2ccnc2[N+](=O)[O-])[N+](=O)[O-])ccn1 + 3 [H][H] -> Nc1nccn1C(c1ccnc(C(=O)OCCl)c1)[N+](=O)[O-] + 2 O: -120.7, -117.9
O=C(OCNO)c1cccc(CC(=O)c2ncn[nH]2)c1 + C -> CCc1cccc(C(=O)OCNO)c1 + O=Cc1ncn[nH]1: 10.6, 7.4
O=C(OCNO)c1cccc(CC(=O)c2ncn[nH]2)c1 + O -> O=C(O)c1cccc(CC(=O)c2ncn[nH]2)c1 + OCNO: 2.2, 0.2
O=C(OCNO)c1cccc(CC(=O)c2ncn[nH]2)c1 + O[N+](=O)[O-] -> O=C(OCNO)c1ccc([N+](=O)[O-])c(CC(=O)c2ncn[nH]2)c1 + O: -27.5, -25.6
O=C(OCNO)c1cccc(CC(=O)c2ncn[nH]2)c1 + ClCl -> O=C(OCNO)c1cccc(CC(=O)c2nc(Cl)n[nH]2)c1 + Cl: -24.9, -24.2